**Computed dissociation curves of C1CC1 and C1CCOC1, C···O (gas phase, molecules kept rigid in the shapes that they have in contact, zero with the same shapes far apart, from a machine-learned potential, ±0.4 kJ/mol)**

distance (Å): interaction energy (kJ/mol)
2.90: -5.1
3.10: -12.0
3.30: -13.5
3.50: -12.7
3.70: -11.0
4.00: -8.3
4.30: -6.0
4.80: -3.5
5.30: -2.1
6.30: -0.8
7.30: -0.4
9.30: -0.1